Computed isomers (isolated molecules, 298.15 K)

C7H4BrF3 (±0.5 kcal/mol):

| isomer | ΔH relative to the lowest isomer listed (kcal/mol) |
| --- | --- |
| FC(F)(F)c1ccc(Br)cc1 | 0.0 |
| FC(F)(F)c1cccc(Br)c1 | 0.3 |
| FC(F)(F)c1ccccc1Br | 3.0 |

C9H15NO (±0.2 kcal/mol):

| isomer | ΔH relative to the lowest isomer listed (kcal/mol) |
| --- | --- |
| CC(C)(C)/C=C\C=C\C(N)=O | 0.0 |
| CC(C)(C)/C=C\C=C/C(N)=O | 2.7 |

C2H5NOS (±0.15 kcal/mol):

| isomer | ΔH relative to the lowest isomer listed (kcal/mol) |
| --- | --- |
| CS/C=N\O | 0.0 |
| CS/C=N/O | 0.4 |

C13H14O3 (±0.3 kcal/mol):

| isomer | ΔH relative to the lowest isomer listed (kcal/mol) |
| --- | --- |
| C=C(C)/C(O)=C/C(=O)COc1ccccc1 | 0.0 |
| C=C(C)/C(O)=C\C(=O)COc1ccccc1 | 13.6 |